**Tautomeric equilibria (calculated, gas phase, 298.15 K, from a machine-learned potential, ±0.02 eV)**

tautomer A,tautomer B,ΔH (A to B) (eV),ΔG (A to B) (eV)
C=CCNC(=O)c1ccccc1,C=CCN=C(O)c1ccccc1,0.566,0.598